Conformers, calculated (isolated molecules, atoms numbered as in the SMILES, hydrogens last, ±0.1 kcal/mol)

C=C[C@H](CO)S/C=C\c1ccc(C#N)cc1:

{"conformer": "1", "shape": "C1-C2-C3-C4 -131°; C2-C3-C4-O5 -60°; C3-C4-O5-H23 -59°; C2-C3-S6-C7 -170°; C3-S6-C7-C8 -160°", "delta_e_kcal_per_mol": 0.00}
{"conformer": "2", "shape": "C1-C2-C3-C4 17°; C2-C3-C4-O5 64°; C3-C4-O5-H23 -56°; C2-C3-S6-C7 60°; C3-S6-C7-C8 158°", "delta_e_kcal_per_mol": 0.04}
{"conformer": "3", "shape": "C1-C2-C3-C4 -109°; C2-C3-C4-O5 67°; C3-C4-O5-H23 -56°; C2-C3-S6-C7 -166°; C3-S6-C7-C8 176°", "delta_e_kcal_per_mol": 0.10}
{"conformer": "4", "shape": "C1-C2-C3-C4 -114°; C2-C3-C4-O5 175°; C3-C4-O5-H23 54°; C2-C3-S6-C7 65°; C3-S6-C7-C8 164°", "delta_e_kcal_per_mol": 0.28}
{"conformer": "5", "shape": "C1-C2-C3-C4 4°; C2-C3-C4-O5 178°; C3-C4-O5-H23 69°; C2-C3-S6-C7 -144°; C3-S6-C7-C8 176°", "delta_e_kcal_per_mol": 0.35}

CC#C/C=C/C=C/c1ccc(Cl)cc1:

{"conformer": "1", "shape": "C4-C5-C6-C7 180°; C6-C7-C8-C9 -1°", "delta_e_kcal_per_mol": 0.00}
{"conformer": "2", "shape": "C4-C5-C6-C7 -28°; C6-C7-C8-C9 -14°", "delta_e_kcal_per_mol": 3.39}

CC#C/C=C\C=C/c1ccc(Cl)cc1:

{"conformer": "1", "shape": "C4-C5-C6-C7 -175°; C6-C7-C8-C9 40°", "delta_e_kcal_per_mol": 0.00}
{"conformer": "2", "shape": "C4-C5-C6-C7 -173°; C6-C7-C8-C9 38°", "delta_e_kcal_per_mol": 0.00}
{"conformer": "3", "shape": "C4-C5-C6-C7 -43°; C6-C7-C8-C9 -32°", "delta_e_kcal_per_mol": 3.13}

C#Cc1nc2ccc(C3CC3)cc2[nH]1:

{"conformer": "1", "shape": "C7-C8-C9-C10 -36°", "delta_e_kcal_per_mol": 0.00}
{"conformer": "2", "shape": "C7-C8-C9-C10 -145°", "delta_e_kcal_per_mol": 0.22}
{"conformer": "3", "shape": "C7-C8-C9-C10 -57°", "delta_e_kcal_per_mol": 0.81}

CSCOCC1CC1:

{"conformer": "1", "shape": "C1-S2-C3-O4 66°; S2-C3-O4-C5 74°; C3-O4-C5-C6 -177°; O4-C5-C6-C7 -81°", "delta_e_kcal_per_mol": 0.00}
{"conformer": "2", "shape": "C1-S2-C3-O4 65°; S2-C3-O4-C5 73°; C3-O4-C5-C6 -176°; O4-C5-C6-C7 -35°", "delta_e_kcal_per_mol": 0.41}
{"conformer": "3", "shape": "C1-S2-C3-O4 -60°; S2-C3-O4-C5 -67°; C3-O4-C5-C6 103°; O4-C5-C6-C7 74°", "delta_e_kcal_per_mol": 0.93}
{"conformer": "4", "shape": "C1-S2-C3-O4 -63°; S2-C3-O4-C5 -74°; C3-O4-C5-C6 -103°; O4-C5-C6-C7 31°", "delta_e_kcal_per_mol": 1.72}
{"conformer": "5", "shape": "C1-S2-C3-O4 67°; S2-C3-O4-C5 -179°; C3-O4-C5-C6 180°; O4-C5-C6-C7 -153°", "delta_e_kcal_per_mol": 1.99}

CSc1csc(-c2ccccc2)n1:

{"conformer": "1", "shape": "C1-S2-C3-C4 -145°; S5-C6-C7-C8 6°", "delta_e_kcal_per_mol": 0.00}
{"conformer": "2", "shape": "C1-S2-C3-C4 148°; S5-C6-C7-C8 168°", "delta_e_kcal_per_mol": 0.03}
{"conformer": "3", "shape": "C1-S2-C3-C4 -180°; S5-C6-C7-C8 0°", "delta_e_kcal_per_mol": 0.13}